Relaxed molecules: computed positions (Å); atoms in the order of the SMILES, hydrogens last

Positions:
C1 -2.98 -0.14 2.09
C2 -1.73 -0.53 2.32
C3 -0.69 -0.54 1.25
O4 0.02 -1.73 1.33
C5 0.92 -1.93 0.24
C6 0.19 -2.20 -1.04
C7 0.33 -1.55 -2.20
C8 1.19 -0.39 -2.51
C9 0.66 0.97 -2.50
O10 1.54 0.52 -1.46
O11 0.26 0.52 1.49
C12 0.05 1.67 0.83
C13 1.18 2.63 1.05
O14 -0.92 1.89 0.14
H15 -3.28 0.18 1.11
H16 -3.71 -0.13 2.88
H17 -1.39 -0.85 3.30
H18 -1.12 -0.38 0.27
H19 1.50 -2.80 0.52
H20 1.59 -1.07 0.15
H21 -0.52 -3.02 -0.99
H22 -0.24 -1.91 -3.05
H23 2.01 -0.60 -3.19
H24 1.10 1.71 -3.16
H25 -0.35 1.14 -2.18
H26 2.06 2.24 0.55
H27 0.92 3.60 0.64
H28 1.40 2.71 2.12

SMILES: C=C[C@H](OC/C=C\[C@H]1CO1)OC(C)=O

---

Positions:
N1 0.12 -1.90 -1.95
C2 1.27 -1.99 -1.07
C3 1.21 -1.02 0.06
C4 0.29 -0.05 0.18
C5 0.27 0.86 1.32
C6 -0.57 1.89 1.51
C7 -1.66 2.31 0.59
F8 -2.86 2.38 1.29
H9 -0.71 -2.24 -1.48
H10 0.25 -2.49 -2.76
H11 2.17 -1.78 -1.67
H12 1.42 -3.00 -0.65
H13 1.98 -1.12 0.82
H14 -0.46 0.05 -0.59
H15 1.04 0.69 2.07
H16 -0.46 2.49 2.40
H17 -1.47 3.30 0.18
H18 -1.80 1.61 -0.24

SMILES: NC/C=C/C=C\CF

---

Positions:
C1 -2.47 -0.19 0.84
Si2 -1.36 1.25 1.26
C3 -0.92 2.20 -0.29
C4 -2.20 2.38 2.48
C5 0.23 0.61 2.00
C6 0.49 -0.67 2.05
C7 0.72 -1.97 2.03
C8 1.32 -2.68 0.84
C9 1.36 -1.83 -0.40
C10 2.40 -0.92 -0.61
C11 2.40 -0.08 -1.71
C12 1.36 -0.12 -2.64
N13 1.39 0.70 -3.78
C14 0.33 -1.03 -2.44
C15 0.33 -1.87 -1.33
H16 -2.70 -0.78 1.73
H17 -1.98 -0.85 0.12
H18 -3.40 0.16 0.41
H19 -1.82 2.60 -0.77
H20 -0.41 1.55 -1.00
H21 -0.26 3.04 -0.06
H22 -2.48 1.85 3.39
H23 -3.11 2.81 2.05
H24 -1.55 3.21 2.77
H25 1.00 1.30 2.33
H26 0.48 -2.56 2.91
H27 0.72 -3.58 0.64
H28 2.32 -3.03 1.10
H29 3.21 -0.87 0.10
H30 3.22 0.61 -1.86
H31 0.48 0.89 -4.16
H32 1.91 1.55 -3.66
H33 -0.49 -1.08 -3.16
H34 -0.49 -2.57 -1.20

SMILES: C[Si](C)(C)C=C=CCc1ccc(N)cc1

---

Positions:
C1 -2.09 1.50 1.13
C2 -1.53 0.55 0.08
C3 -1.58 -0.89 0.58
C4 -0.11 0.96 -0.30
C5 0.45 0.13 -1.42
C6 1.66 -0.43 -1.50
C7 2.73 -0.37 -0.45
O8 2.90 -1.62 0.20
O9 1.73 -1.81 1.04
H10 -2.06 2.53 0.78
H11 -1.49 1.44 2.05
H12 -3.11 1.24 1.39
H13 -2.16 0.62 -0.82
H14 -2.59 -1.18 0.86
H15 -1.24 -1.59 -0.19
H16 -0.94 -1.01 1.45
H17 -0.13 2.01 -0.62
H18 0.53 0.90 0.58
H19 -0.22 -0.01 -2.27
H20 1.91 -1.01 -2.38
H21 2.54 0.40 0.30
H22 3.70 -0.19 -0.90
H23 1.11 -2.18 0.40

SMILES: CC(C)C/C=C\COO

---

Positions:
C1 1.16 3.23 -0.29
C2 1.24 1.84 -0.87
O3 2.14 1.43 -1.56
O4 0.18 1.11 -0.51
C5 0.14 -0.25 -0.99
C6 -1.31 -0.68 -0.97
C7 -1.87 -0.74 0.45
C8 -1.01 -1.61 1.36
Cl9 -1.17 -3.34 0.88
C10 0.45 -1.20 1.32
C11 1.00 -1.14 -0.10
H12 2.02 3.80 -0.62
H13 1.14 3.17 0.79
H14 0.24 3.71 -0.62
H15 0.54 -0.25 -2.01
H16 -1.90 0.01 -1.58
H17 -1.38 -1.66 -1.44
H18 -1.88 0.26 0.87
H19 -2.89 -1.11 0.44
H20 -1.39 -1.58 2.38
H21 0.51 -0.21 1.78
H22 1.04 -1.88 1.93
H23 1.01 -2.14 -0.53
H24 2.02 -0.78 -0.10

SMILES: CC(=O)O[C@@H]1CC[C@@H](Cl)CC1

---

Positions:
C1 1.37 4.54 -1.35
C2 1.62 3.23 -1.43
C3 2.60 2.63 -2.39
C4 0.89 2.26 -0.55
O5 1.84 1.48 0.15
C6 1.34 0.49 0.93
C7 0.06 0.19 1.15
C8 -0.34 -0.95 2.04
C9 -1.14 -2.00 1.30
C10 -2.40 -2.39 1.75
C11 -3.13 -3.36 1.08
C12 -2.61 -3.96 -0.06
C13 -1.35 -3.58 -0.52
C14 -0.63 -2.61 0.16
H15 0.67 4.94 -0.63
H16 1.86 5.24 -2.01
H17 2.10 1.92 -3.05
H18 3.38 2.10 -1.86
H19 3.05 3.40 -3.01
H20 0.26 1.60 -1.16
H21 0.25 2.79 0.16
H22 2.14 -0.07 1.40
H23 -0.74 0.75 0.68
H24 0.56 -1.40 2.46
H25 -0.94 -0.59 2.88
H26 -2.81 -1.92 2.64
H27 -4.11 -3.64 1.44
H28 -3.18 -4.72 -0.59
H29 -0.94 -4.05 -1.40
H30 0.35 -2.31 -0.21

SMILES: C=C(C)CO/C=C/Cc1ccccc1

---

Positions:
Si1 2.75 -1.35 -0.97
C2 1.78 0.22 -1.11
C3 1.36 0.71 -2.49
C4 0.33 0.16 -1.55
C5 -0.67 1.09 -0.90
C6 -1.14 0.55 0.42
C7 -2.16 -0.40 0.48
C8 -2.57 -0.94 1.69
C9 -1.96 -0.54 2.87
C10 -0.94 0.41 2.83
C11 -0.54 0.95 1.62
H12 2.30 -2.25 -2.05
H13 4.20 -1.10 -1.12
H14 2.52 -2.01 0.34
H15 1.99 1.00 -0.40
H16 1.64 0.13 -3.35
H17 1.36 1.78 -2.65
H18 -0.06 -0.82 -1.79
H19 -1.52 1.24 -1.57
H20 -0.20 2.07 -0.76
H21 -2.65 -0.71 -0.44
H22 -3.36 -1.67 1.72
H23 -2.27 -0.96 3.82
H24 -0.46 0.73 3.75
H25 0.25 1.69 1.59

SMILES: [SiH3][C@H]1C[C@@H]1Cc1ccccc1